Reaction energies (computed, isolated molecules, 298.15 K, machine-learned potential, ±0.9 kcal/mol):

reaction: type; heat of reaction (kcal/mol); ΔG (kcal/mol)
CC(=O)Nc1cccc(NCOC(C)=O)c1 + nitric acid, O[N+](=O)[O-] = CC(=O)Nc1cc(NCOC(C)=O)cc([N+](=O)[O-])c1 + water, O: nitration of the aromatic ring with nitric acid; -29.2; -27.7
CC(=O)Nc1cccc(NCOC(C)=O)c1 + chlorine, ClCl = CC(=O)Nc1cccc(NCOC(C)=O)c1Cl + hydrogen chloride, Cl: chlorination of the aromatic ring; -29.8; -29.0
CC(=O)Nc1cccc(NCOC(C)=O)c1 + chlorine, ClCl = CC(=O)Nc1cc(Cl)cc(NCOC(C)=O)c1 + hydrogen chloride, Cl: chlorination of the aromatic ring; -28.6; -28.0
CC(=O)Nc1cccc(NCOC(C)=O)c1 + methane, C = ethane, CC + CC(=O)Nc1cccc(NCOC=O)c1: exchange of groups with methane; 11.1; 10.5
C#CC1CC(C=Cc2ccc3ccc(C#N)cc3n2)CS1 + nitric acid, O[N+](=O)[O-] = C#CC1CC(C=Cc2ccc3ccc(C#N)c([N+](=O)[O-])c3n2)CS1 + water, O: nitration of the aromatic ring with nitric acid; -20.8; -19.4
C#CC1CC(C=Cc2ccc3ccc(C#N)cc3n2)CS1 + hydrogen chloride, Cl = C#CC1CC(CC(Cl)c2ccc3ccc(C#N)cc3n2)CS1: addition of hydrogen chloride to the C=C bond; -12.8; -1.0
C#CC1CC(C=Cc2ccc3ccc(C#N)cc3n2)CS1 + methane, C = acetylene, C#C + CC1CC(C=Cc2ccc3ccc(C#N)cc3n2)CS1: exchange of groups with methane; 4.7; 4.6
C#CC1CC(C=Cc2ccc3ccc(C#N)cc3n2)CS1 + nitric acid, O[N+](=O)[O-] = C#CC1CC(C=Cc2cc([N+](=O)[O-])c3ccc(C#N)cc3n2)CS1 + water, O: nitration of the aromatic ring with nitric acid; -24.0; -22.5
C=CCC=NCC1CC1 + water, O = OCCCC=NCC1CC1: addition of water to the C=C bond; -11.3; 0.8
C=CCC=NCC1CC1 + chlorine, ClCl = C=CCC=NCC1(Cl)CC1 + hydrogen chloride, Cl: chlorination of a saturated carbon; -30.2; -29.2
C=CCC=NCC1CC1 + hydrogen chloride, Cl = ClCCCC=NCC1CC1: addition of hydrogen chloride to the C=C bond; -15.6; -4.7
C=CCC=NCC1CC1 + bromine, BrBr = BrCC(Br)CC=NCC1CC1: addition of bromine to the C=C bond; -30.1; -17.8
SC1CCN(c2ccccc2)CC1 + chlorine, ClCl = SC1CCN(c2ccccc2Cl)CC1 + hydrogen chloride, Cl: chlorination of the aromatic ring; -28.7; -27.9
SC1CCN(c2ccccc2)CC1 + chlorine, ClCl = SC1CCN(c2ccccc2)C(Cl)C1 + hydrogen chloride, Cl: chlorination of a saturated carbon; -34.9; -34.3
SC1CCN(c2ccccc2)CC1 + chlorine, ClCl = SC1CCN(c2ccc(Cl)cc2)CC1 + hydrogen chloride, Cl: chlorination of the aromatic ring; -28.0; -27.4
SC1CCN(c2ccccc2)CC1 + nitric acid, O[N+](=O)[O-] = O=[N+]([O-])c1ccccc1N1CCC(S)CC1 + water, O: nitration of the aromatic ring with nitric acid; -25.9; -24.3
CP(C)(=O)c1cccc(-c2ccc(N)cc2)c1 + chlorine, ClCl = CP(C)(=O)c1cc(Cl)cc(-c2ccc(N)cc2)c1 + hydrogen chloride, Cl: chlorination of the aromatic ring; -29.5; -29.0
CP(C)(=O)c1cccc(-c2ccc(N)cc2)c1 + nitric acid, O[N+](=O)[O-] = CP(C)(=O)c1cccc(-c2ccc(N)cc2[N+](=O)[O-])c1 + water, O: nitration of the aromatic ring with nitric acid; -27.0; -25.3
CP(C)(=O)c1cccc(-c2ccc(N)cc2)c1 + chlorine, ClCl = CP(=O)(CCl)c1cccc(-c2ccc(N)cc2)c1 + hydrogen chloride, Cl: chlorination of a saturated carbon; -24.7; -23.8
CP(C)(=O)c1cccc(-c2ccc(N)cc2)c1 + chlorine, ClCl = CP(C)(=O)c1cccc(-c2ccc(N)cc2Cl)c1 + hydrogen chloride, Cl: chlorination of the aromatic ring; -28.3; -27.4
N#CCCC(=O)C=C(O)C1CCC1 + methylamine, CN = CN=C(C=C(O)C1CCC1)CCC#N + water, O: imine formation with methylamine; 1.1; 2.7
N#CCCC(=O)C=C(O)C1CCC1 + hydrogen, [H][H] = N#CCCC(=O)CC(O)C1CCC1: hydrogenation of the C=C bond; -13.0; -4.9
N#CCCC(=O)C=C(O)C1CCC1 + hydrogen cyanide, C#N = N#CCCC(O)(C#N)C=C(O)C1CCC1: addition of hydrogen cyanide to the carbonyl group; 2.4; 13.6
N#CCCC(=O)C=C(O)C1CCC1 + hydrogen, [H][H] = CCCCC(O)=CC(=O)CCC#N: opening of the four-membered ring with hydrogen; -33.1; -25.9
O=[N+]([O-])c1ccc(C(O)C=CC2CO2)cc1 + water, O = O=[N+]([O-])c1ccc(C(O)C=CC(O)CO)cc1: opening of the epoxide with water; -20.2; -8.3
O=[N+]([O-])c1ccc(C(O)C=CC2CO2)cc1 + chlorine, ClCl = O=[N+]([O-])c1ccc(C(O)C=CC2CO2)cc1Cl + hydrogen chloride, Cl: chlorination of the aromatic ring; -21.3; -20.5
O=[N+]([O-])c1ccc(C(O)C=CC2CO2)cc1 + hydrogen, [H][H] = O=[N+]([O-])c1ccc(C(O)CCC2CO2)cc1: hydrogenation of the C=C bond; -30.7; -21.3
O=[N+]([O-])c1ccc(C(O)C=CC2CO2)cc1 + chlorine, ClCl = O=[N+]([O-])c1ccc(C(O)C=CC2CO2)c(Cl)c1 + hydrogen chloride, Cl: chlorination of the aromatic ring; -27.8; -26.8
[SiH3]C(Br)Cc1ccncc1 + methane, C = CC([SiH3])Br + Cc1ccncc1: exchange of groups with methane; 2.1; -0.8
[SiH3]C(Br)Cc1ccncc1 + ammonia, N = NC([SiH3])Cc1ccncc1 + hydrogen bromide, Br: exchange of bromine for amino; 6.0; 6.4
[SiH3]C(Br)Cc1ccncc1 + chlorine, ClCl = [SiH3]C(Cl)(Br)Cc1ccncc1 + hydrogen chloride, Cl: chlorination of a saturated carbon; -26.5; -25.3
[SiH3]C(Br)Cc1ccncc1 + chlorine, ClCl = [SiH3]C(Br)Cc1ccnc(Cl)c1 + hydrogen chloride, Cl: chlorination of the aromatic ring; -30.9; -30.2